## Conformers (computed, isolated molecules, atoms numbered as in the SMILES, hydrogens last, ±0.4 kJ/mol)

### NCc1ccc2cc(C(N)=O)oc2c1

| conformer | shape | energy above the lowest (kJ/mol) |
| --- | --- | --- |
| 1 | H15-N1-C2-C3 176°; N1-C2-C3-C4 -47°; C7-C8-C9-N10 180°; C8-C9-N10-H22 -180° | 0.00 |
| 2 | H15-N1-C2-C3 58°; N1-C2-C3-C4 -81°; C7-C8-C9-N10 180°; C8-C9-N10-H22 2° | 0.25 |
| 3 | H15-N1-C2-C3 -176°; N1-C2-C3-C4 47°; C7-C8-C9-N10 -13°; C8-C9-N10-H22 -24° | 15.33 |
| 4 | H15-N1-C2-C3 -58°; N1-C2-C3-C4 -84°; C7-C8-C9-N10 -15°; C8-C9-N10-H22 -24° | 15.89 |

### O[C@@H](c1ccoc1)c1nnnc2ccccc12

| conformer | shape | energy above the lowest (kJ/mol) |
| --- | --- | --- |
| 1 | H18-O1-C2-C3 -110°; O1-C2-C3-C4 70°; O1-C2-C8-N9 -13°; hydrogen bond O1-H···N9 1.96 Å | 0.00 |
| 2 | H18-O1-C2-C3 -98°; O1-C2-C3-C4 -61°; O1-C2-C8-N9 -20°; hydrogen bond O1-H···N9 2.05 Å | 1.59 |
| 3 | H18-O1-C2-C3 166°; O1-C2-C3-C4 170°; O1-C2-C8-N9 128° | 6.25 |
| 4 | H18-O1-C2-C3 74°; O1-C2-C3-C4 -176°; O1-C2-C8-N9 137° | 10.53 |

### COCc1ccc([C@@H](NO)OC)o1

| conformer | shape | energy above the lowest (kJ/mol) |
| --- | --- | --- |
| 1 | C1-O2-C3-C4 67°; O2-C3-C4-C5 87°; C6-C7-C8-N9 124°; C7-C8-N9-O10 178°; C8-N9-O10-H23 -48°; hydrogen bond O10-H···O11 2.14 Å | 0.00 |
| 2 | C1-O2-C3-C4 -67°; O2-C3-C4-C5 110°; C6-C7-C8-N9 -141°; C7-C8-N9-O10 -154°; C8-N9-O10-H23 -114° | 3.71 |
| 3 | C1-O2-C3-C4 64°; O2-C3-C4-C5 79°; C6-C7-C8-N9 -27°; C7-C8-N9-O10 -162°; C8-N9-O10-H23 -106° | 4.65 |
| 4 | C1-O2-C3-C4 68°; O2-C3-C4-C5 -107°; C6-C7-C8-N9 -71°; C7-C8-N9-O10 63°; C8-N9-O10-H23 -120° | 5.41 |
| 5 | C1-O2-C3-C4 -179°; O2-C3-C4-C5 2°; C6-C7-C8-N9 -26°; C7-C8-N9-O10 -162°; C8-N9-O10-H23 -106° | 6.66 |